Reaction energies (computed, isolated molecules, 298.15 K, ±3 kJ/mol)

reaction                                                                                                             ΔH (kJ/mol)  Gibbs energy of reaction (kJ/mol)  log10 K
C=CC1CC(S(C)(=O)=O)OC1=O + BrBr (bromine) ⇌ CS(=O)(=O)C1CC(C(Br)CBr)C(=O)O1                                          -116         -66                                11.6
Nc1cccc2cc(-c3ccccc3)[nH]c12 + O[N+](=O)[O-] (nitric acid) ⇌ Nc1cccc2cc(-c3ccc([N+](=O)[O-])cc3)[nH]c12 + O (water)  -130         -123                               21.6
NCCN=CCS + ClCl (chlorine) ⇌ NCC(Cl)N=CCS + Cl (hydrogen chloride)                                                   -130         -127                               22.3